Computed effects of one substituent (isolated molecules, 298.15 K, ±0.5 kcal/mol)

Bond dissociation enthalpy:

substituent      molecule               product                         bond dissociation enthalpy (kcal/mol)
vinyl            C=CCC(N)CC#N           C=C[CH]C(N)CC#N + [H]           88.3
phenyl           N#CCC(N)Cc1ccccc1      N#CCC(N)[CH]c1ccccc1 + [H]      90.1
dimethylamino    CN(C)CC(N)CC#N         CN(C)[CH]C(N)CC#N + [H]         92.9
mercapto         N#CCC(N)CS             N#CCC(N)[CH]S + [H]             93.0
methylthio       CSCC(N)CC#N            CS[CH]C(N)CC#N + [H]            93.4
acetyl           CC(=O)CC(N)CC#N        CC(=O)[CH]C(N)CC#N + [H]        94.3
cyano            N#CCC(N)CC#N           N#C[CH]C(N)CC#N + [H]           94.9
carbamoyl        N#CCC(N)CC(N)=O        N#CCC(N)[CH]C(N)=O + [H]        96.2
cyclopropyl      N#CCC(N)CC1CC1         N#CCC(N)[CH]C1CC1 + [H]         97.4
methoxycarbonyl  COC(=O)CC(N)CC#N       COC(=O)[CH]C(N)CC#N + [H]       97.5
nitro            N#CCC(N)C[N+](=O)[O-]  N#CCC(N)[CH][N+](=O)[O-] + [H]  98.2
chloro           N#CCC(N)CCl            N#CCC(N)[CH]Cl + [H]            98.5
tert-butyl       CC(C)(C)CC(N)CC#N      CC(C)(C)[CH]C(N)CC#N + [H]      99.1
methyl           CCC(N)CC#N             C[CH]C(N)CC#N + [H]             99.2
bromo            N#CCC(N)CBr            N#CCC(N)[CH]Br + [H]            99.6
isopropyl        CC(C)CC(N)CC#N         CC(C)[CH]C(N)CC#N + [H]         100.0
benzyl           N#CCC(N)CCc1ccccc1     N#CCC(N)[CH]Cc1ccccc1 + [H]     100.1
methylsulfonyl   CS(=O)(=O)CC(N)CC#N    CS(=O)(=O)[CH]C(N)CC#N + [H]    100.7
hydroxymethyl    N#CCC(N)CCO            N#CCC(N)[CH]CO + [H]            101.3
trifluoromethyl  N#CCC(N)CC(F)(F)F      N#CCC(N)[CH]C(F)(F)F + [H]      101.9

substituent      molecule                     product                               bond dissociation enthalpy (kcal/mol)
fluoro           O=C=C(F)Cc1cccs1             O=C=C(F)[CH]c1cccs1 + [H]             77.4
H                O=C=CCc1cccs1                O=C=C[CH]c1cccs1 + [H]                77.5
amino            NC(=C=O)Cc1cccs1             NC(=C=O)[CH]c1cccs1 + [H]             78.6
cyclopropyl      O=C=C(Cc1cccs1)C1CC1         O=C=C([CH]c1cccs1)C1CC1 + [H]         78.9
4-methoxyphenyl  COc1ccc(C(=C=O)Cc2cccs2)cc1  COc1ccc(C(=C=O)[CH]c2cccs2)cc1 + [H]  80.2
cyanomethyl      N#CCC(=C=O)Cc1cccs1          N#CCC(=C=O)[CH]c1cccs1 + [H]          81.0

Oxidation of the C(=O)-H group with hydrogen peroxide with OO:

substituent    molecule              product                      reaction enthalpy (kcal/mol)
carboxymethyl  O=CN(CCC(=O)O)CC(F)F  O=C(O)CCN(CC(F)F)C(=O)O + O  -82.9
propargyl      C#CCCN(C=O)CC(F)F     C#CCCN(CC(F)F)C(=O)O + O     -82.6
hydroxy        O=CN(CO)CC(F)F        O=C(O)N(CO)CC(F)F + O        -82.3
vinyl          C=CCN(C=O)CC(F)F      C=CCN(CC(F)F)C(=O)O + O      -82.2
fluoro         O=CN(CF)CC(F)F        O=C(O)N(CF)CC(F)F + O        -82.0
H              CN(C=O)CC(F)F         CN(CC(F)F)C(=O)O + O         -82.0